## Bond lengths and angles of CS[C@@]1(C)CCC[C@H]2c3cnnc(F)c3CN[C@@H]21 (calculated, isolated molecules, atoms numbered as in the SMILES, hydrogens last)

bond     length (Å)
C1-S2    1.802
S2-C3    1.835
C3-C4    1.529
C3-C5    1.532
C5-C6    1.528
C6-C7    1.525
C7-C8    1.528
C8-C9    1.510
C9:C10   1.405
C10:N11  1.323
N11:N12  1.341
N12:C13  1.302
C13-F14  1.334
C13:C15  1.397
C15-C16  1.499
C16-N17  1.452
N17-C18  1.453
C18-C3   1.533
C18-C8   1.531
C15:C9   1.379

angle      value (degrees)
C1-S2-C3   103.7
S2-C3-C4   103.2
S2-C3-C5   110.3
S2-C3-C18  110.6
C4-C3-C5   111.4
C4-C3-C18  112.7
C5-C3-C18  108.6
C3-C5-C6   112.7
C5-C6-C7   111.7
C6-C7-C8   110.5
C7-C8-C9   113.5
C7-C8-C18  110.0
C9-C8-C18  108.9
C8-C9-C10  122.7